A distorted molecule: calculated positions (Å), relaxed positions (Å), forces (kcal/mol/Å, ±0.2) and work on the way back, half of force times distance (kcal/mol); atoms in the order of the SMILES, hydrogens last

NC[C@H]1CCC=C[C@H]1C(F)F

atom,x (Å),y (Å),z (Å),x0 (Å),y0 (Å),z0 (Å),Fx (kcal/mol/Å),Fy (kcal/mol/Å),Fz (kcal/mol/Å),work (kcal/mol)
N1,1.544,-1.226,1.436,1.640,-1.215,1.500,54.8,-25.3,55.7,4.3
C2,0.579,-1.434,0.376,0.675,-1.339,0.408,42.9,179.0,54.8,11.4
C3,0.622,-0.159,-0.516,0.683,-0.117,-0.508,26.4,33.7,-17.4,1.4
C4,-0.227,-0.429,-1.759,-0.152,-0.404,-1.759,86.3,-7.3,-36.6,3.1
C5,-1.612,-0.702,-1.517,-1.609,-0.698,-1.403,127.1,4.2,263.4,15.2
C6,-2.062,0.254,-0.373,-2.135,0.254,-0.371,-73.2,-18.5,-36.2,2.6
C7,-1.395,1.137,0.348,-1.359,1.095,0.316,33.1,-45.9,-41.1,2.2
C8,0.085,1.212,0.034,0.132,1.175,0.116,-14.2,-279.7,327.3,18.3
C9,0.767,1.695,1.445,0.829,1.603,1.387,55.4,-4.8,-97.0,4.8
F10,0.343,2.879,1.806,0.360,2.833,1.757,-29.1,31.6,9.8,-1.2
F11,2.164,1.935,1.190,2.161,1.761,1.142,-29.0,-15.7,2.5,1.3
H12,1.627,-2.066,2.091,1.675,-2.072,2.034,-6.0,35.6,-30.7,0.6
H13,2.569,-1.014,1.149,2.570,-1.059,1.131,-61.3,-12.0,2.4,0.2
H14,0.872,-2.146,-0.173,0.853,-2.219,-0.223,26.7,-133.5,-99.6,7.1
H15,-0.387,-1.357,0.696,-0.314,-1.460,0.853,-56.1,-23.8,33.0,1.8
H16,1.701,0.101,-0.874,1.717,0.067,-0.811,-37.8,-18.9,14.2,0.5
H17,-0.022,0.428,-2.381,-0.114,0.469,-2.413,-9.6,7.7,-14.4,0.8
H18,0.264,-1.280,-2.250,0.276,-1.241,-2.312,-3.0,3.1,-6.2,0.2
H19,-2.216,-0.701,-2.183,-2.228,-0.645,-2.300,-164.3,10.0,-197.4,12.8
H20,-1.675,-1.693,-1.046,-1.714,-1.723,-1.033,-3.6,-1.8,-3.8,0.1
H21,-3.165,0.223,-0.325,-3.202,0.247,-0.180,10.9,2.7,12.5,0.7
H22,-1.871,1.763,1.024,-1.802,1.774,1.032,-14.9,24.6,25.8,-0.3
H23,0.124,1.866,-0.512,0.342,1.990,-0.586,45.4,283.0,-246.5,31.6
H24,0.746,1.017,2.235,0.719,0.926,2.225,-7.0,-28.0,25.4,1.2

Sum of the work: 121.0 kcal/mol. Energy above the relaxed shape: 109.1 kcal/mol